Calculated electron affinities of radicals (gas phase, 298.15 K, ±2 kJ/mol)

radical: anion; electron affinity (kJ/mol)
[CH2]C(=O)Oc1nc(N)co1: [CH2-]C(=O)Oc1nc(N)co1; 232.8
CC(=O)Oc1nc([NH])co1: CC(=O)Oc1nc([NH-])co1; 160.0
[CH2]C(=O)Oc1nc(O)co1: [CH2-]C(=O)Oc1nc(O)co1; 245.3
CC(=O)Oc1nc([O])co1: CC(=O)Oc1nc([O-])co1; 228.1
CC(=O)Oc1nc([S])co1: CC(=O)Oc1nc([S-])co1; 245.8
[CH2]C(=O)Oc1ncco1: [CH2-]C(=O)Oc1ncco1; 235.5